Enthalpies of isomers (computed, isolated molecules, 298.15 K):

**C8H11ClO3 (±0.9 kJ/mol)**

| isomer | relative enthalpy (kJ/mol) |
| --- | --- |
| C=C(CO/C=C\CCl)OC(C)=O | 0 |
| C=C(CO/C=C/CCl)OC(C)=O | 3 |

**C12H20N2O2S (±1.1 kJ/mol)**

| isomer | relative enthalpy (kJ/mol) |
| --- | --- |
| COC[C@H]1[C@H](C#N)[C@@H](S)C[C@H]2[C@H]1CNC[C@@H]2O | 23 |
| COC[C@H]1[C@H](C#N)[C@H](S)C[C@@H]2[C@@H]1CNC[C@H]2O | 0 |
| COC[C@H]1[C@H](C#N)[C@H](S)C[C@H]2[C@@H]1CNC[C@@H]2O | 7 |
| COC[C@H]1[C@H](C#N)[C@H](S)C[C@@H]2[C@H]1CNC[C@H]2O | 11 |

**C13H12N2O3S (±1.2 kJ/mol)**

| isomer | relative enthalpy (kJ/mol) |
| --- | --- |
| C#Cc1cnc(S(=O)(=O)CC=C)c(C=C)c1/C=N/O | 0 |
| C#Cc1cnc(S(=O)(=O)CC=C)c(C=C)c1/C=N\O | 3 |

**C18H33N3O2 (±4 kJ/mol)**

| isomer | relative enthalpy (kJ/mol) |
| --- | --- |
| O=C(NCN[C@H]1CCCN1CCO)[C@H]1CCC[C@@H]2CCC[C@@H]2C1 | 49 |
| CN[C@H]1[C@H]2NC[C@H](C(C)(C)C)C[C@@H]2C[C@@H]2CCOC[C@]21C(N)=O | 0 |